Reaction enthalpies from bond strengths (computed, isolated molecules, 298.15 K, bond dissociation enthalpies in kJ/mol, machine-learned potential, ±2 kJ/mol)

CCOC(=O)C(N)N(C)C + ClCl → CN(C)C(N)C(=O)OCCl + CCl; broken C-C in CCOC(=O)C(N)N(C)C 379, Cl-Cl in ClCl 242; formed C-Cl in CN(C)C(N)C(=O)OCCl 347, C-Cl in CCl 350; ΔH 621 - 697 = -76 kJ/mol

CC(=O)c1cc(C=O)no1 + ClCl → Cl + O=Cc1cc(C(=O)CCl)on1; broken H-C in CC(=O)c1cc(C=O)no1 401, Cl-Cl in ClCl 242; formed H-Cl in Cl 431, C-Cl in O=Cc1cc(C(=O)CCl)on1 306; ΔH 643 - 737 = -94 kJ/mol

C=CC(Cc1ccccc1)OC(C)=O + Br → C=CC(Br)OC(C)=O + Cc1ccccc1; broken C-C in C=CC(Cc1ccccc1)OC(C)=O 263, Br-H in Br 365; formed C-Br in C=CC(Br)OC(C)=O 225, C-H in Cc1ccccc1 375; ΔH 628 - 600 = 28 kJ/mol

FC(F)(F)c1ccc2nc(C3CC3)[nH]c2c1 + C → CC1CC1 + FC(F)(F)c1ccc2nc[nH]c2c1; broken C-C in FC(F)(F)c1ccc2nc(C3CC3)[nH]c2c1 505, C-H in C 438; formed C-C in CC1CC1 412, C-H in FC(F)(F)c1ccc2nc[nH]c2c1 486; ΔH 943 - 898 = 45 kJ/mol

NCc1cccc(CCC(=O)O)c1 + O → NCc1cccc(CO)c1 + CC(=O)O; broken C-C in NCc1cccc(CCC(=O)O)c1 311, O-H in O 496; formed C-O in NCc1cccc(CO)c1 340, C-H in CC(=O)O 413; ΔH 807 - 753 = 54 kJ/mol

CC#Cc1ccc([N+](=O)[O-])cc1 + Cl → O=[N+]([O-])c1ccc(C#CCCl)cc1 + [H][H]; broken C-H in CC#Cc1ccc([N+](=O)[O-])cc1 371, Cl-H in Cl 431; formed C-Cl in O=[N+]([O-])c1ccc(C#CCCl)cc1 279, H-H in [H][H] 435; ΔH 802 - 714 = 88 kJ/mol